Calculated conformers (isolated molecules, atoms numbered as in the SMILES, hydrogens last, ±0.4 kJ/mol):

O[C@H](/C=C/CF)c1ccccc1

conformer	shape	ΔE (kJ/mol)
1	H13-O1-C2-C3 170°; O1-C2-C3-C4 -3°; C3-C4-C5-F6 1°; O1-C2-C7-C8 -122°	0.00
2	H13-O1-C2-C3 -179°; O1-C2-C3-C4 -135°; C3-C4-C5-F6 121°; O1-C2-C7-C8 -140°	2.08
3	H13-O1-C2-C3 88°; O1-C2-C3-C4 1°; C3-C4-C5-F6 1°; O1-C2-C7-C8 -83°	2.81
4	H13-O1-C2-C3 171°; O1-C2-C3-C4 121°; C3-C4-C5-F6 -122°; O1-C2-C7-C8 -140°	2.85
5	H13-O1-C2-C3 45°; O1-C2-C3-C4 -116°; C3-C4-C5-F6 -117°; O1-C2-C7-C8 23°	5.98

O[C@H](/C=C\CF)c1ccccc1

conformer	shape	ΔE (kJ/mol)
1	H13-O1-C2-C3 -55°; O1-C2-C3-C4 127°; C3-C4-C5-F6 98°; O1-C2-C7-C8 9°	0.00
2	H13-O1-C2-C3 169°; O1-C2-C3-C4 -7°; C3-C4-C5-F6 -179°; O1-C2-C7-C8 -114°	0.46
3	H13-O1-C2-C3 170°; O1-C2-C3-C4 -3°; C3-C4-C5-F6 179°; O1-C2-C7-C8 63°	0.47
4	H13-O1-C2-C3 174°; O1-C2-C3-C4 140°; C3-C4-C5-F6 5°; O1-C2-C7-C8 36°	2.18